# Enthalpies of homolysis, calculated (isolated molecules, 298.15 K, some bonds left out, ±1.9 kJ/mol)

## NCCNCC(=O)O

bond  radicals formed                         enthalpy of homolysis (kJ/mol)
C-O   NCCNC[C]=O + hydroxyl radical ([OH])    455.3
N-H   [NH]CCNCC(=O)O + hydrogen atom ([H])    419.1
N-H   NCC[N]CC(=O)O + hydrogen atom ([H])     403.8
C-H   NC[CH]NCC(=O)O + hydrogen atom ([H])    386.5
C-H   N[CH]CNCC(=O)O + hydrogen atom ([H])    384.9
C-N   amino radical ([NH2]) + [CH2]CNCC(=O)O  366.4
C-C   [CH2]NCCN + O=[C]O                      357.7
C-N   [CH2]CN + [NH]CC(=O)O                   357.3
C-H   NCCN[CH]C(=O)O + hydrogen atom ([H])    338.8
C-N   [NH]CCN + [CH2]C(=O)O                   333.2
C-C   [CH2]N + [CH2]NCC(=O)O                  322.9

## CC(CN)[Si](C)(C)C

bond  radicals formed                               enthalpy of homolysis (kJ/mol)
C-H   [CH2][Si](C)(C)C(C)CN + hydrogen atom ([H])   422.7
N-H   CC(C[NH])[Si](C)(C)C + hydrogen atom ([H])    415.4
C-H   [CH2]C(CN)[Si](C)(C)C + hydrogen atom ([H])   411.6
C-H   C[C](CN)[Si](C)(C)C + hydrogen atom ([H])     398.0
C-Si  CC(CN)[Si](C)C + methyl radical ([CH3])       386.7
C-H   CC([CH]N)[Si](C)(C)C + hydrogen atom ([H])    379.9
C-Si  C[CH]CN + C[Si](C)C                           364.0
C-C   methyl radical ([CH3]) + C[Si](C)(C)[CH]CN    353.1
C-N   [CH2]C(C)[Si](C)(C)C + amino radical ([NH2])  347.3
C-C   C[CH][Si](C)(C)C + [CH2]N                     324.1

## CCC(=NC)C(C)=O

bond  radicals formed                             enthalpy of homolysis (kJ/mol)
C-H   [CH2]CC(=NC)C(C)=O + hydrogen atom ([H])    424.5
C-H   [CH2]C(=O)C(CC)=NC + hydrogen atom ([H])    400.3
C-H   C[CH]C(=NC)C(C)=O + hydrogen atom ([H])     383.2
C-C   ethyl radical ([CH2]C) + CN=[C]C(C)=O       363.5
C-C   CCC([C]=O)=NC + methyl radical ([CH3])      354.6
C-H   [CH2]N=C(CC)C(C)=O + hydrogen atom ([H])    352.5
C-C   CC[C]=NC + acetyl radical (C[C]=O)          334.5
C-C   methyl radical ([CH3]) + [CH2]C(=NC)C(C)=O  329.5
C-N   CCC(=[N])C(C)=O + methyl radical ([CH3])    303.5

## CN1CCC(S)C1(C)O

bond  radicals formed                            enthalpy of homolysis (kJ/mol)
O-H   CN1CCC(S)C1(C)[O] + hydrogen atom ([H])    434.6
C-H   [CH2]C1(O)C(S)CCN1C + hydrogen atom ([H])  428.8
C-H   CN1C[CH]C(S)C1(C)O + hydrogen atom ([H])   404.3
C-H   [CH2]N1CCC(S)C1(C)O + hydrogen atom ([H])  392.3
C-O   C[C]1C(S)CCN1C + hydroxyl radical ([OH])   388.9
C-H   CN1CC[C](S)C1(C)O + hydrogen atom ([H])    385.1
C-H   CN1[CH]CC(S)C1(C)O + hydrogen atom ([H])   378.4
S-H   CN1CCC([S])C1(C)O + hydrogen atom ([H])    364.5
C-C   CN1CCC(S)[C]1O + methyl radical ([CH3])    351.9
C-N   methyl radical ([CH3]) + CC1(O)[N]CCC1S    336.8
C-S   CN1CC[CH]C1(C)O + sulfanyl radical ([SH])  311.6

## OCC([SiH3])Br

bond  radicals formed                             enthalpy of homolysis (kJ/mol)
O-H   [O]CC([SiH3])Br + hydrogen atom ([H])       447.3
C-H   OC[C]([SiH3])Br + hydrogen atom ([H])       399.8
C-O   hydroxyl radical ([OH]) + [CH2]C([SiH3])Br  386.6
Si-H  OCC([SiH2])Br + hydrogen atom ([H])         384.6
C-Si  OC[CH]Br + [SiH3]                           355.3
C-C   [CH2]O + [SiH3][CH]Br                       348.2
C-Br  OC[CH][SiH3] + bromine atom ([Br])          285.7

## C=CC(C)(C)C

bond  radicals formed                                         enthalpy of homolysis (kJ/mol)
C-H   [CH]=CC(C)(C)C + hydrogen atom ([H])                    462.7
C-H   C=[C]C(C)(C)C + hydrogen atom ([H])                     450.5
C-H   [CH2]C(C)(C)C=C + hydrogen atom ([H])                   428.2
C-C   vinyl radical ([CH]=C) + tert-butyl radical (C[C](C)C)  407.6
C-C   C=C[C](C)C + methyl radical ([CH3])                     305.8

## C=Cc1cccc(F)c1

bond  radicals formed                          enthalpy of homolysis (kJ/mol)
C-F   C=Cc1c[c]ccc1 + fluorine atom ([F])      528.9
C-C   vinyl radical ([CH]=C) + Fc1c[c]ccc1     485.1
C-H   C=Cc1cc[c]c(F)c1 + hydrogen atom ([H])   482.6
C-H   C=Cc1[c]c(F)ccc1 + hydrogen atom ([H])   479.8
C-H   C=Cc1[c]ccc(F)c1 + hydrogen atom ([H])   473.3
C-H   C=Cc1c[c]cc(F)c1 + hydrogen atom ([H])   472.4
C-H   [CH]=Cc1cccc(F)c1 + hydrogen atom ([H])  464.4
C-H   C=[C]c1cccc(F)c1 + hydrogen atom ([H])   432.2

## COCCC(C)O

bond  radicals formed                       enthalpy of homolysis (kJ/mol)
O-H   COCCC(C)[O] + hydrogen atom ([H])     448.1
C-H   [CH2]C(O)CCOC + hydrogen atom ([H])   429.7
C-H   COC[CH]C(C)O + hydrogen atom ([H])    423.4
C-O   C[CH]CCOC + hydroxyl radical ([OH])   409.0
C-H   [CH2]OCCC(C)O + hydrogen atom ([H])   405.7
C-H   CO[CH]CC(C)O + hydrogen atom ([H])    399.8
C-H   COCC[C](C)O + hydrogen atom ([H])     388.2
C-C   [CH2]OC + [CH2]C(C)O                  373.5
C-C   [CH2]COC + C[CH]O                     372.9
C-O   methoxy radical (C[O]) + [CH2]CC(C)O  365.2
C-C   COCC[CH]O + methyl radical ([CH3])    359.3
C-O   methyl radical ([CH3]) + CC(O)CC[O]   354.9